## Computed geometry and vibrations (isolated molecules, Å, at the energy minimum)

### CCOc1ccccc1CC(N)=O, C10H13NO2

Harmonic vibrations (cm^-1): 47, 58, 78, 95, 120, 150, 209, 259, 269, 297, 343, 407, 432, 459, 478, 514, 548, 572, 608, 625, 721, 744, 763, 803, 836, 857, 867, 900, 940, 953, 960, 992, 1069, 1083, 1110, 1140, 1156, 1180, 1190, 1194, 1215, 1274, 1308, 1312, 1327, 1346, 1379, 1405, 1434, 1481, 1492, 1496, 1508, 1527, 1540, 1633, 1638, 1651, 1770, 3023, 3052, 3069, 3075, 3133, 3139, 3145, 3183, 3191, 3209, 3222, 3570, 3713
Zero-point energy: 136.5 kcal/mol
Entropy at 298.15 K (vibrations below 60 cm^-1 counted as 60): 467.1 J/(mol K)
Rotational constants (GHz): 0.842, 0.764, 0.434

26
C10H13NO2
H 2.36 1.15 -1.63
C 1.77 0.43 -1.09
C -1.83 -1.50 -0.12
H -2.40 0.62 1.05
N 2.24 -1.48 0.34
C -1.29 2.45 1.16
H -2.06 2.95 1.73
C -1.48 1.13 0.77
O -0.59 -0.84 -0.35
H 0.03 4.14 1.13
C -0.49 0.47 0.05
C 2.73 -0.31 -0.16
H 2.77 -1.92 1.08
O 3.84 0.10 0.09
H 1.33 -0.28 -1.79
C -0.12 3.11 0.83
H -1.49 -2.82 -1.78
H 1.78 2.96 -0.17
H -0.92 -3.45 -0.23
H -2.65 -3.42 -0.58
C -1.71 -2.88 -0.72
C 0.69 1.13 -0.31
C 0.86 2.45 0.10
H 1.26 -1.68 0.25
H -2.63 -0.94 -0.59
H -2.02 -1.56 0.95

### CCOc1ccccc1CCC1(C(C)=O)CCCCCC1, C19H28O2

Harmonic vibrations (cm^-1): 17, 33, 55, 56, 66, 80, 108, 110, 130, 153, 168, 186, 191, 231, 241, 254, 271, 298, 309, 317, 332, 349, 355, 364, 423, 458, 467, 489, 503, 513, 556, 578, 582, 611, 629, 680, 749, 758, 763, 787, 796, 817, 835, 847, 850, 867, 869, 881, 940, 948, 952, 969, 979, 985, 986, 1004, 1031, 1044, 1059, 1072, 1082, 1089, 1099, 1113, 1133, 1141, 1156, 1175, 1180, 1185, 1189, 1205, 1224, 1230, 1252, 1271, 1275, 1282, 1307, 1309, 1316, 1323, 1330, 1343, 1362, 1363, 1379, 1387, 1388, 1391, 1396, 1401, 1402, 1404, 1435, 1470, 1479, 1486, 1488, 1489, 1491, 1492, 1493, 1497, 1498, 1508, 1509, 1514, 1525, 1540, 1637, 1651, 1747, 3012, 3014, 3016, 3019, 3024, 3026, 3029, 3032, 3043, 3045, 3050, 3055, 3062, 3065, 3069, 3074, 3082, 3086, 3093, 3102, 3117, 3130, 3142, 3160, 3167, 3186, 3205, 3219
Zero-point energy: 273.5 kcal/mol
Entropy at 298.15 K (vibrations below 60 cm^-1 counted as 60): 627.9 J/(mol K)
Rotational constants (GHz): 0.478, 0.185, 0.152

49
C19H28O2
H 0.52 1.03 2.35
C 1.40 0.63 1.85
H -1.69 1.82 -3.10
H -1.61 0.45 0.70
H 3.61 -0.45 2.96
C 4.45 0.03 1.03
H -0.32 3.85 0.23
H 2.91 -1.42 0.54
H -0.80 2.60 1.39
H 0.69 -1.47 0.12
H -3.21 -4.73 0.65
C 0.50 1.93 -0.18
C -2.79 -1.26 -1.00
H -0.96 -0.77 1.80
H 0.82 3.27 1.48
H -4.27 0.23 -2.66
H -2.84 -0.38 -3.51
H 4.90 0.90 0.55
H -3.19 2.03 -4.03
H 1.46 -0.41 2.17
C -3.63 -2.21 -1.59
C -3.77 -3.46 -0.99
C -3.09 -3.77 0.18
C -2.25 -2.81 0.75
O -2.59 -0.01 -1.50
C 1.14 0.63 0.33
H -4.42 -4.19 -1.45
O 0.36 2.09 -1.37
H -4.16 -1.99 -2.49
C 2.66 1.36 2.33
C 0.17 -0.52 -0.03
H -0.05 -0.44 -1.10
C 3.88 0.45 2.39
H 2.13 0.17 -1.50
H 2.95 1.40 -0.58
C 2.44 0.44 -0.49
H 3.98 -1.01 -0.77
H 5.26 -0.68 1.20
H 2.47 1.75 3.33
C -1.14 -0.54 0.75
C 3.43 -0.58 0.07
C -2.09 -1.56 0.18
C -3.19 0.32 -2.74
C 0.02 2.98 0.79
H -1.72 -3.04 1.67
C -2.78 1.74 -3.06
H 4.67 0.95 2.95
H 2.87 2.22 1.70
H -3.15 2.42 -2.30

### CCOc1ccccc1CN, C9H13NO

Harmonic vibrations (cm^-1): 60, 91, 107, 133, 158, 230, 257, 267, 327, 331, 376, 472, 479, 543, 592, 616, 745, 763, 780, 828, 837, 866, 889, 928, 950, 953, 988, 1066, 1088, 1104, 1122, 1153, 1173, 1182, 1190, 1222, 1276, 1311, 1319, 1344, 1377, 1400, 1405, 1434, 1488, 1493, 1494, 1509, 1525, 1539, 1638, 1651, 1664, 3016, 3053, 3055, 3060, 3102, 3134, 3139, 3170, 3188, 3206, 3221, 3497, 3582
Zero-point energy: 130.3 kcal/mol
Entropy at 298.15 K (vibrations below 60 cm^-1 counted as 60): 428.8 J/(mol K)
Rotational constants (GHz): 1.505, 0.895, 0.588

24
C9H13NO
H -1.11 2.16 -0.52
H 2.44 0.56 -2.40
H 2.54 -1.89 -2.75
C -2.10 0.32 2.67
H -2.76 0.98 2.12
H -0.70 -1.28 2.27
C 0.99 0.46 -0.85
C 1.09 -2.31 -1.22
H -0.55 2.34 -2.03
C 0.91 1.95 -0.65
H -1.39 0.92 3.24
N -0.36 2.57 -1.06
H 1.12 -3.38 -1.36
C -1.36 -0.60 1.73
H 1.06 2.19 0.40
H 1.71 2.43 -1.21
H -2.06 -1.20 1.14
C 1.82 -0.10 -1.80
C 1.88 -1.48 -2.00
C 0.20 -0.39 -0.06
C 0.25 -1.77 -0.25
H -2.69 -0.27 3.37
O -0.59 0.22 0.86
H -0.36 -2.43 0.35

### CCOc1ccccc1Cl, C8H9ClO

Harmonic vibrations (cm^-1): 64, 112, 133, 163, 250, 260, 276, 331, 432, 450, 495, 556, 606, 710, 727, 758, 819, 836, 861, 947, 950, 987, 1063, 1079, 1100, 1147, 1160, 1179, 1189, 1283, 1309, 1312, 1328, 1404, 1434, 1481, 1493, 1510, 1522, 1536, 1626, 1641, 3016, 3054, 3061, 3136, 3143, 3191, 3204, 3216, 3224
Zero-point energy: 95.4 kcal/mol
Entropy at 298.15 K (vibrations below 60 cm^-1 counted as 60): 402.3 J/(mol K)
Rotational constants (GHz): 1.548, 0.922, 0.582

19
C8H9ClO
H -2.68 -3.15 0.36
C -0.35 -0.04 0.23
C 2.21 2.46 -0.36
Cl -1.85 1.32 2.03
H -0.68 -3.14 -1.11
C -1.49 -0.06 1.06
H 3.10 2.54 -0.98
O 0.40 1.08 0.26
H -3.18 -1.15 1.75
C -0.07 -1.17 -0.54
H 0.79 -1.18 -1.19
H 2.49 2.58 0.68
C 1.55 1.12 -0.57
C -2.32 -1.17 1.10
C -2.03 -2.29 0.32
H 2.23 0.30 -0.29
C -0.91 -2.28 -0.49
H 1.52 3.26 -0.63
H 1.26 0.98 -1.62